Calculated positions (bohr), relaxed positions (bohr), forces (hartree/bohr, ±0.00018) and work on the way back, half of force times distance (hartree), a distorted molecule. Atoms in the order of the SMILES, hydrogens last

COCNC(=S)Nc1ccco1:

{"atoms": ["C", "O", "C", "N", "C", "S", "N", "C", "C", "C", "C", "O", "H", "H", "H", "H", "H", "H", "H", "H", "H", "H"],
 "positions": [[-1.254, 3.268, 5.244], [-1.583, 0.607, 5.309], [0.52, -0.706, 4.394], [0.773, -0.515, 1.684], [2.517, 0.886, 0.471], [4.814, 2.536, 1.832], [2.3, 0.905, -2.12], [0.611, -0.513, -3.532], [-1.945, -0.469, -3.746], [-2.585, -2.466, -5.458], [-0.369, -3.532, -6.164], [1.611, -2.388, -4.989], [-2.962, 4.091, 6.023], [0.379, 3.831, 6.371], [-0.976, 3.944, 3.314], [2.628, 0.12, 5.385], [0.207, -2.676, 4.884], [-0.544, -1.391, 0.625], [3.732, 1.797, -2.998], [-3.192, 0.851, -2.833], [-4.438, -3.005, -6.092], [0.111, -5.039, -7.438]],
 "relaxed_positions": [[-1.254, 3.268, 5.244], [-1.583, 0.607, 5.309], [0.52, -0.706, 4.394], [0.773, -0.515, 1.684], [2.517, 0.886, 0.471], [4.814, 2.536, 1.832], [2.3, 0.905, -2.12], [0.611, -0.513, -3.532], [-1.945, -0.469, -3.746], [-2.585, -2.466, -5.458], [-0.369, -3.532, -6.164], [1.611, -2.388, -4.989], [-2.962, 4.091, 6.023], [0.379, 3.831, 6.371], [-0.976, 3.944, 3.314], [2.277, -0.018, 5.219], [0.207, -2.676, 4.884], [-0.544, -1.391, 0.625], [3.732, 1.797, -2.998], [-3.192, 0.851, -2.833], [-4.438, -3.005, -6.092], [0.111, -5.039, -7.438]],
 "forces": [[-0.0004, 0.0003, -0.0009], [0.0063, -0.0006, -0.0007], [0.0518, 0.0222, 0.0285], [0.0042, 0.0026, 0.0057], [0.0003, 0.0004, -0.001], [0.001, 0.0008, -0.001], [0.0002, 0.0001, 0.0007], [0.0007, -0.0002, -0.0001], [-0.0003, -0.0004, -0.0004], [-0.0005, 0.0002, 0.0005], [0.0007, -0.0007, -0.0006], [-0.0004, 0.0003, 0.0003], [-0.0004, 0.0001, 0.0], [0.0002, -0.0007, 0.0002], [-0.0001, -0.0001, 0.0003], [-0.0643, -0.0253, -0.0325], [0.0022, 0.001, 0.0012], [-0.0008, -0.0006, -0.0002], [0.0, 0.0, -0.0001], [-0.0002, 0.0002, 0.0001], [0.0, 0.0001, -0.0001], [-0.0002, 0.0004, 0.0003]],
 "work": [[0.0], [0.0], [0.0], [0.0], [0.0], [0.0], [0.0], [0.0], [0.0], [0.0], [0.0], [0.0], [0.0], [0.0], [0.0], [0.0157], [0.0], [0.0], [0.0], [0.0], [0.0], [0.0]]}

Sum of the work: 0.0157 hartree. Energy above the relaxed shape: 0.0193 hartree